**Calculated bonds broken and formed (isolated molecules, 298.15 K, bond dissociation enthalpies in kJ/mol, machine-learned potential, ±3 kJ/mol)**

Sc1cccc(C=CCCc2ccccc2)c1 + chlorine, ClCl -> Sc1cccc(C=CCCc2cccc(Cl)c2)c1 + hydrogen chloride, Cl
Broken: C-H in Sc1cccc(C=CCCc2ccccc2)c1 471.4, Cl-Cl in chlorine, ClCl 242.0
Formed: C-Cl in Sc1cccc(C=CCCc2cccc(Cl)c2)c1 405.0, H-Cl in hydrogen chloride, Cl 431.1
ΔH = 713.4 - 836.1 = -122.7 kJ/mol